## Calculated conformers (gas phase, atoms numbered as in the SMILES, hydrogens last, from a machine-learned potential, ±0.4 kJ/mol)

### N[C@H](Cl)Oc1cccc(OC/C=C/CO)c1O

conformer	shape	energy above the lowest (kJ/mol)
1	H18-N1-C2-Cl3 62°; N1-C2-O4-C5 -166°; C2-O4-C5-C6 -113°; C8-C9-O10-C11 6°; C9-O10-C11-C12 -80°	0.0
2	H18-N1-C2-Cl3 -59°; N1-C2-O4-C5 -175°; C2-O4-C5-C6 -121°; C8-C9-O10-C11 -6°; C9-O10-C11-C12 -75°	0.1
3	H18-N1-C2-Cl3 62°; N1-C2-O4-C5 -166°; C2-O4-C5-C6 -113°; C8-C9-O10-C11 -3°; C9-O10-C11-C12 -175°	0.6
4	H18-N1-C2-Cl3 -63°; N1-C2-O4-C5 -106°; C2-O4-C5-C6 -111°; C8-C9-O10-C11 -113°; C9-O10-C11-C12 65°; hydrogen bond O17-H···N1 1.90 Å	7.2

### N[C@H](Cl)Oc1cccc(OC/C=C\CO)c1O

conformer	shape	energy above the lowest (kJ/mol)
1	H18-N1-C2-Cl3 -179°; N1-C2-O4-C5 -164°; C2-O4-C5-C6 -114°; C8-C9-O10-C11 -21°; C9-O10-C11-C12 -165°; hydrogen bond O17-H···O15 1.87 Å	0.0
2	H18-N1-C2-Cl3 -179°; N1-C2-O4-C5 -165°; C2-O4-C5-C6 -115°; C8-C9-O10-C11 91°; C9-O10-C11-C12 178°; hydrogen bond O17-H···O15 1.80 Å	1.1
3	H18-N1-C2-Cl3 -180°; N1-C2-O4-C5 -167°; C2-O4-C5-C6 -113°; C8-C9-O10-C11 -3°; C9-O10-C11-C12 -69°	5.3
4	H18-N1-C2-Cl3 64°; N1-C2-O4-C5 -173°; C2-O4-C5-C6 -120°; C8-C9-O10-C11 2°; C9-O10-C11-C12 180°	6.3
5	H18-N1-C2-Cl3 62°; N1-C2-O4-C5 -175°; C2-O4-C5-C6 -122°; C8-C9-O10-C11 -1°; C9-O10-C11-C12 176°	7.4

### N[C@H](Cl)c1cccc(Cl)c1

conformer	shape	energy above the lowest (kJ/mol)
1	H11-N1-C2-Cl3 62°; N1-C2-C4-C5 -19°	0.0
2	H11-N1-C2-Cl3 -54°; N1-C2-C4-C5 -110°	1.1
3	H11-N1-C2-Cl3 -64°; N1-C2-C4-C5 -138°	12.2
4	H11-N1-C2-Cl3 176°; N1-C2-C4-C5 44°	12.2
5	H11-N1-C2-Cl3 69°; N1-C2-C4-C5 -117°	18.4

17
N[C@H](Cl)c1cccc(Cl)c1 conformer 1, 0.0 kJ/mol
N 0.30 2.55 0.71
C 0.87 1.63 -0.19
Cl 0.78 2.21 -1.95
C 0.25 0.25 -0.09
C -0.47 -0.10 1.05
C -1.00 -1.38 1.18
C -0.82 -2.32 0.18
C -0.09 -1.96 -0.94
Cl 0.15 -3.13 -2.20
C 0.44 -0.69 -1.09
H -0.69 2.69 0.52
H 0.76 3.45 0.65
H 1.94 1.57 -0.03
H -0.60 0.63 1.85
H -1.57 -1.64 2.07
H -1.23 -3.32 0.27
H 0.99 -0.44 -1.99

17
N[C@H](Cl)c1cccc(Cl)c1 conformer 2, 1.1 kJ/mol
N -0.18 1.76 -1.93
C -1.02 0.78 -1.35
Cl -2.57 1.50 -0.63
C -0.32 0.00 -0.28
C 0.00 -1.33 -0.49
C 0.70 -2.05 0.47
C 1.09 -1.44 1.66
C 0.76 -0.10 1.86
Cl 1.24 0.67 3.34
C 0.06 0.62 0.91
H -0.66 2.32 -2.62
H 0.23 2.37 -1.23
H -1.40 0.12 -2.12
H -0.29 -1.81 -1.42
H 0.94 -3.09 0.30
H 1.63 -1.98 2.41
H -0.21 1.65 1.11

17
N[C@H](Cl)c1cccc(Cl)c1 conformer 3, 12.2 kJ/mol
N -1.47 2.17 0.16
C -0.27 1.77 -0.52
Cl -0.56 1.93 -2.29
C 0.09 0.35 -0.19
C 1.41 0.00 0.07
C 1.74 -1.31 0.37
C 0.76 -2.29 0.42
C -0.56 -1.93 0.17
Cl -1.79 -3.15 0.23
C -0.91 -0.63 -0.14
H -1.67 3.15 -0.01
H -1.37 2.02 1.16
H 0.59 2.41 -0.35
H 2.18 0.76 0.03
H 2.77 -1.58 0.57
H 1.00 -3.32 0.66
H -1.94 -0.36 -0.34

17
N[C@H](Cl)c1cccc(Cl)c1 conformer 4, 12.2 kJ/mol
N 1.31 -2.28 -0.36
C 1.53 -1.01 0.29
Cl 1.83 -1.34 2.04
C 0.33 -0.12 0.14
C -0.95 -0.62 0.32
C -2.05 0.22 0.18
C -1.88 1.57 -0.13
C -0.59 2.05 -0.30
Cl -0.36 3.72 -0.70
C 0.52 1.23 -0.17
H 1.07 -2.12 -1.33
H 2.15 -2.84 -0.32
H 2.43 -0.48 -0.02
H -1.08 -1.67 0.56
H -3.05 -0.17 0.32
H -2.72 2.23 -0.24
H 1.51 1.63 -0.30

### N[C@H](Cl)c1ccccc1S(=O)(=O)[C@H]1Cc2csnc2C1

conformer	shape	energy above the lowest (kJ/mol)
1	H21-N1-C2-Cl3 -56°; N1-C2-C4-C5 82°; C8-C9-S10-O11 10°; C9-S10-C13-C14 60°	0.0
2	H21-N1-C2-Cl3 -63°; N1-C2-C4-C5 48°; C8-C9-S10-O11 -139°; C9-S10-C13-C14 -179°	1.3
3	H21-N1-C2-Cl3 50°; N1-C2-C4-C5 -145°; C8-C9-S10-O11 -146°; C9-S10-C13-C14 177°; hydrogen bond N1-H···O11 1.95 Å	10.1
4	H21-N1-C2-Cl3 61°; N1-C2-C4-C5 -127°; C8-C9-S10-O11 175°; C9-S10-C13-C14 -46°; hydrogen bond N1-H···O11 1.91 Å	10.2

### N[C@H](Cl)n1nc2ccc(O)cc2n1

conformer	shape	energy above the lowest (kJ/mol)
1	H14-N1-C2-Cl3 68°; N1-C2-N4-N5 -143°; C8-C9-O10-H19 -180°	0.0
2	H14-N1-C2-Cl3 68°; N1-C2-N4-N5 42°; C8-C9-O10-H19 -180°	0.2
3	H14-N1-C2-Cl3 68°; N1-C2-N4-N5 42°; C8-C9-O10-H19 0°	4.0
4	H14-N1-C2-Cl3 -173°; N1-C2-N4-N5 39°; C8-C9-O10-H19 179°	7.8
5	H14-N1-C2-Cl3 -173°; N1-C2-N4-N5 -146°; C8-C9-O10-H19 1°	11.0

### N[C@](F)([C@H]1CC[C@H]2NCN[C@H]2N1)[C@H](O)/C=N\O

conformer	shape	energy above the lowest (kJ/mol)
1	H18-N1-C2-F3 56°; N1-C2-C4-C5 -179°; N1-C2-C13-O14 67°; C2-C13-O14-H33 34°; C2-C13-C15-N16 -96°; C2 on C4 equatorial; N8 on C7 axial; N10 on C11 equatorial; hydrogen bond O14-H···N12 1.90 Å	0.0
2	H18-N1-C2-F3 56°; N1-C2-C4-C5 55°; N1-C2-C13-O14 110°; C2-C13-O14-H33 56°; C2-C13-C15-N16 -75°; C2 on C4 equatorial; N8 on C7 axial; N10 on C11 equatorial; hydrogen bond O14-H···N12 1.93 Å	0.7
3	H18-N1-C2-F3 -63°; N1-C2-C4-C5 -63°; N1-C2-C13-O14 -57°; C2-C13-O14-H33 -58°; C2-C13-C15-N16 -115°	5.0
4	H18-N1-C2-F3 -153°; N1-C2-C4-C5 53°; N1-C2-C13-O14 60°; C2-C13-O14-H33 -178°; C2-C13-C15-N16 176°; C2 on C4 equatorial; N8 on C7 axial; N10 on C11 equatorial; hydrogen bond O14-H···O17 2.01 Å	7.9
5	H18-N1-C2-F3 159°; N1-C2-C4-C5 167°; N1-C2-C13-O14 -49°; C2-C13-O14-H33 35°; C2-C13-C15-N16 -107°; C2 on C4 equatorial; N8 on C7 axial; N10 on C11 equatorial; hydrogen bond O14-H···N1 2.04 Å	9.7